Vibrations (calculated, isolated molecules, harmonic):

NC/C=C\C=C\CO, C6H11NO

Vibrational wavenumbers, cm⁻¹: 42, 53, 110, 141, 182, 262, 271, 322, 338, 416, 468, 540, 624, 764, 844, 859, 911, 948, 979, 1018, 1021, 1050, 1087, 1120, 1161, 1179, 1209, 1258, 1292, 1316, 1337, 1363, 1402, 1420, 1457, 1513, 1514, 1655, 1665, 1712, 3020, 3021, 3060, 3093, 3148, 3151, 3162, 3174, 3504, 3593, 3836
Zero-point energy: 4.500 eV
Entropy at 298.15 K (vibrations below 60 cm^-1 counted as 60): 404.6 J/(mol K)
Rotational constants (GHz): 6.247, 0.641, 0.614

CC(=O)C/N=C/C=C/CC#N, C8H10N2O

Vibrational wavenumbers, cm⁻¹: 31, 38, 50, 90, 121, 137, 160, 200, 277, 318, 344, 361, 386, 457, 470, 550, 594, 679, 779, 803, 881, 887, 967, 981, 1005, 1011, 1042, 1076, 1102, 1183, 1229, 1242, 1263, 1271, 1327, 1335, 1364, 1400, 1405, 1463, 1467, 1470, 1479, 1679, 1715, 1778, 2305, 3008, 3016, 3051, 3053, 3063, 3087, 3124, 3161, 3169, 3184
Zero-point energy: 4.531 eV
Entropy at 298.15 K (vibrations below 60 cm^-1 counted as 60): 462.8 J/(mol K)
Rotational constants (GHz): 2.841, 0.355, 0.327

C=C[C@@H](O)C[C@@H](C=C)Oc1ccccc1, C13H16O2

Vibrational wavenumbers, cm⁻¹: 21, 44, 53, 87, 101, 126, 163, 183, 216, 267, 284, 316, 362, 377, 409, 419, 483, 514, 516, 583, 600, 616, 631, 670, 701, 743, 764, 801, 830, 846, 901, 908, 949, 950, 958, 977, 997, 1008, 1014, 1015, 1019, 1024, 1047, 1051, 1075, 1105, 1142, 1165, 1172, 1195, 1251, 1257, 1271, 1309, 1317, 1329, 1343, 1360, 1366, 1388, 1402, 1444, 1450, 1452, 1470, 1492, 1532, 1639, 1650, 1693, 1696, 3025, 3034, 3048, 3100, 3135, 3150, 3158, 3161, 3184, 3190, 3200, 3211, 3223, 3250, 3250, 3775
Zero-point energy: 7.104 eV
Entropy at 298.15 K (vibrations below 60 cm^-1 counted as 60): 503.4 J/(mol K)
Rotational constants (GHz): 0.829, 0.454, 0.360

C=C[C@@H](O)C[C@H](C=C)Oc1ccccc1, C13H16O2

Vibrational wavenumbers, cm⁻¹: 27, 44, 45, 77, 87, 99, 167, 172, 224, 249, 282, 317, 331, 378, 418, 430, 474, 500, 512, 547, 592, 612, 622, 659, 701, 721, 764, 797, 831, 897, 900, 907, 947, 950, 959, 978, 998, 1001, 1016, 1017, 1018, 1042, 1051, 1076, 1104, 1112, 1166, 1172, 1180, 1196, 1245, 1260, 1278, 1303, 1312, 1322, 1330, 1355, 1358, 1369, 1394, 1425, 1462, 1464, 1475, 1492, 1532, 1639, 1651, 1693, 1698, 2949, 3022, 3046, 3099, 3139, 3150, 3163, 3165, 3185, 3192, 3202, 3213, 3236, 3238, 3257, 3794
Zero-point energy: 7.096 eV
Entropy at 298.15 K (vibrations below 60 cm^-1 counted as 60): 510.8 J/(mol K)
Rotational constants (GHz): 1.005, 0.333, 0.266

C#Cc1[nH]c(/C=N\[C@@H]2CSc3ccc4cccnc4c32)nc1C#N, C18H11N5S

Vibrational wavenumbers, cm⁻¹: 26, 36, 57, 74, 96, 100, 120, 128, 154, 171, 182, 208, 231, 244, 266, 322, 344, 374, 419, 432, 441, 451, 474, 492, 511, 522, 525, 538, 565, 606, 615, 626, 649, 660, 682, 689, 703, 720, 728, 729, 786, 792, 811, 814, 848, 871, 908, 921, 948, 973, 978, 990, 1000, 1011, 1032, 1043, 1066, 1078, 1149, 1162, 1167, 1172, 1210, 1234, 1254, 1264, 1303, 1315, 1336, 1345, 1360, 1375, 1392, 1433, 1436, 1460, 1468, 1470, 1490, 1526, 1541, 1607, 1618, 1634, 1653, 1691, 2176, 2291, 2992, 3055, 3074, 3137, 3145, 3160, 3182, 3184, 3204, 3218, 3459
Zero-point energy: 6.889 eV
Entropy at 298.15 K (vibrations below 60 cm^-1 counted as 60): 592.1 J/(mol K)
Rotational constants (GHz): 0.382, 0.154, 0.117